**Enthalpies of isomers of C2H8O2Si, computed (gas phase, 298.15 K, machine-learned potential, ±1 kJ/mol)**

isomer,enthalpy above the lowest of these (kJ/mol)
CCO[SiH2]O,0
CO[SiH2]OC,70
OCC[SiH2]O,108
OCCO[SiH3],193
COOC[SiH3],562